Reaction enthalpies from bond strengths (calculated, gas phase, 298.15 K, bond dissociation enthalpies in kJ/mol, ±2 kJ/mol):

O=C(NCS)OCCl + O (water) → O=C(NCO)OCCl + S (hydrogen sulfide): ΔH 23.9 kJ/mol
  broken: C-S in O=C(NCS)OCCl 296.1, O-H in O (water) 496.4
  formed: C-O in O=C(NCO)OCCl 388.1, S-H in S (hydrogen sulfide) 380.5

O=C(NCS)OCS + S (hydrogen sulfide) → SCS + O=C(O)NCS: ΔH -12.6 kJ/mol
  broken: C-O in O=C(NCS)OCS 354.3, S-H in S (hydrogen sulfide) 380.5
  formed: C-S in SCS 282.0, O-H in O=C(O)NCS 465.4